Reaction thermochemistry (computed, gas phase, 298.15 K, from a machine-learned potential, ±4 kJ/mol)

| reaction | ΔH (kJ/mol) | ΔG (kJ/mol) |
| --- | --- | --- |
| Clc1snc2c1CC(CC1CN(C=Nc3nnno3)CO1)C2 + Cl → C(=Nc1nnno1)N1COC(CC2Cc3csnc3C2)C1 + ClCl | 106 | 103 |
| ClC1CCCC1C=Nc1nnsn1 + Cl → C(=Nc1nnsn1)C1CCCC1 + ClCl | 130 | 125 |